A relaxed molecule, calculated positions (Å). Atoms in the order of the SMILES, hydrogens last

atom x y z
C1 -1.960 -0.871 -4.519
C2 -1.092 -0.848 -3.510
C3 -1.278 -0.055 -2.249
C4 -1.343 -0.942 -1.042
C5 -0.422 -0.987 -0.080
O6 0.705 -0.208 -0.135
C7 1.397 -0.104 1.093
C8 2.723 0.547 0.842
C9 3.153 0.956 -0.348
N10 0.655 0.659 2.064
C11 -0.097 0.072 3.043
C12 -0.907 1.022 3.890
O13 -0.113 -1.131 3.227
H14 -2.872 -0.289 -4.486
H15 -1.782 -1.467 -5.403
H16 -0.189 -1.447 -3.567
H17 -0.450 0.645 -2.129
H18 -2.196 0.530 -2.332
H19 -2.176 -1.625 -0.954
H20 -0.499 -1.641 0.780
H21 1.526 -1.096 1.531
H22 3.332 0.675 1.728
H23 2.552 0.825 -1.235
H24 4.122 1.424 -0.449
H25 0.574 1.649 1.915
H26 -1.961 0.844 3.687
H27 -0.678 2.067 3.698
H28 -0.725 0.794 4.937

Bonds of each atom but hydrogen, with their lengths:
C1: C2 1.331, H14 1.082, H15 1.081
C2: C1 1.331, C3 1.501, H16 1.085
C3: C2 1.501, C4 1.499, H17 1.091, H18 1.092
C4: C3 1.499, C5 1.333, H19 1.081
C5: C4 1.333, O6 1.371, H20 1.083
O6: C5 1.371, C7 1.413
C7: O6 1.413, C8 1.498, N10 1.441, H21 1.092
C8: C7 1.498, C9 1.330, H22 1.083
C9: C8 1.330, H23 1.079, H24 1.081
N10: C7 1.441, C11 1.367, H25 1.004
C11: N10 1.367, C12 1.509, O13 1.217
C12: C11 1.509, H26 1.088, H27 1.087, H28 1.087
O13: C11 1.217

Double bonds: C1=C2, C4=C5, C8=C9, C11=O13

C7 [C@@H]: H21, C8, N10 clockwise seen from O6
C4=C5 Z: C3 and O6 on the same side

SMILES: C=CC/C=C\O[C@@H](C=C)NC(C)=O